# Conformers, calculated (gas phase, atoms numbered as in the SMILES, hydrogens last, ±0.1 kcal/mol)

## NC(=O)[C@H]1C(=O)OC[C@H]1Br

conformer: shape | energy above the lowest (kcal/mol)
- 1: H11-N1-C2-O3 -179°; N1-C2-C4-C5 14°; hydrogen bond N1-H···O6 2.01 Å | 0.00
- 2: H11-N1-C2-O3 5°; N1-C2-C4-C5 123° | 3.54
- 3: H11-N1-C2-O3 -10°; N1-C2-C4-C5 -31° | 5.88

16
NC(=O)[C@H]1C(=O)OC[C@H]1Br conformer 1, 0.00 kcal/mol
N -1.18 -1.06 -1.93
C -0.07 -0.36 -1.64
O 0.90 -0.26 -2.37
C -0.07 0.38 -0.31
C -1.13 0.05 0.74
O -2.24 -0.35 0.57
O -0.63 0.32 1.96
C 0.74 0.76 1.85
C 1.21 0.26 0.50
Br 1.77 -1.59 0.64
H -1.95 -1.08 -1.28
H -1.23 -1.53 -2.82
H -0.21 1.44 -0.56
H 1.29 0.35 2.69
H 0.76 1.85 1.88
H 2.05 0.81 0.08

16
NC(=O)[C@H]1C(=O)OC[C@H]1Br conformer 2, 3.54 kcal/mol
N 0.88 0.98 -2.15
C 0.69 0.81 -0.82
O 1.03 1.63 0.01
C -0.01 -0.48 -0.43
C 0.91 -1.22 0.55
O 1.85 -1.90 0.28
O 0.49 -1.01 1.82
C -0.63 -0.10 1.84
C -1.24 -0.25 0.45
Br -2.36 1.24 -0.03
H 1.40 1.79 -2.45
H 0.67 0.26 -2.81
H -0.21 -1.11 -1.28
H -1.30 -0.42 2.63
H -0.28 0.91 2.01
H -1.88 -1.12 0.40

16
NC(=O)[C@H]1C(=O)OC[C@H]1Br conformer 3, 5.88 kcal/mol
N -1.74 0.74 0.63
C -1.32 -0.56 0.65
O -1.78 -1.39 1.39
C -0.14 -0.90 -0.27
C -0.13 -0.05 -1.53
O -0.82 -0.17 -2.50
O 0.79 0.95 -1.41
C 1.45 0.87 -0.13
C 1.23 -0.56 0.32
Br 1.42 -0.73 2.23
H -2.57 0.93 1.16
H -1.58 1.32 -0.18
H -0.25 -1.95 -0.52
H 0.98 1.58 0.55
H 2.49 1.12 -0.28
H 1.97 -1.22 -0.11

## NC(=O)[C@H]1C(=O)OC[C@@H]1Br

- 1: H11-N1-C2-O3 167°; N1-C2-C4-C5 57°; hydrogen bond N1-H···O6 2.29 Å | 0.00
- 2: H11-N1-C2-O3 10°; N1-C2-C4-C5 52°; hydrogen bond N1-H···O6 2.12 Å | 0.55

16
NC(=O)[C@H]1C(=O)OC[C@@H]1Br conformer 1, 0.00 kcal/mol
N 1.47 -1.62 -1.11
C 1.32 -0.63 -0.20
O 2.02 -0.48 0.78
C 0.18 0.35 -0.54
C -1.12 -0.42 -0.68
O -1.44 -1.12 -1.59
O -1.88 -0.23 0.41
C -1.17 0.55 1.39
C -0.09 1.30 0.61
Br -0.79 2.98 -0.07
H 0.74 -1.79 -1.78
H 2.14 -2.34 -0.91
H 0.42 0.84 -1.48
H -0.70 -0.12 2.10
H -1.88 1.20 1.88
H 0.79 1.53 1.20

16
NC(=O)[C@H]1C(=O)OC[C@@H]1Br conformer 2, 0.55 kcal/mol
N 2.47 0.66 -0.34
C 1.40 -0.01 -0.84
O 1.31 -0.42 -1.98
C 0.29 -0.27 0.18
C -0.17 0.98 0.92
O 0.52 1.83 1.40
O -1.51 1.01 0.99
C -2.07 -0.21 0.47
C -0.99 -0.78 -0.44
Br -1.10 -2.71 -0.54
H 3.17 0.94 -1.01
H 2.34 1.22 0.49
H 0.68 -0.96 0.93
H -2.99 0.03 -0.05
H -2.28 -0.88 1.30
H -1.07 -0.43 -1.47

## C#C[C@](N)(O)C[S@@](C)=O

- 1: C2-C3-N4-H11 -49°; C2-C3-O5-H13 -170°; C2-C3-C6-S7 -170°; C3-C6-S7-C8 -154°; hydrogen bond O5-H···O9 1.91 Å | 0.00
- 2: C2-C3-N4-H11 -176°; C2-C3-O5-H13 173°; C2-C3-C6-S7 167°; C3-C6-S7-C8 -95°; hydrogen bond N4-H···O9 2.20 Å; hydrogen bond O5-H···O9 1.98 Å | 0.09
- 3: C2-C3-N4-H11 -50°; C2-C3-O5-H13 -72°; C2-C3-C6-S7 68°; C3-C6-S7-C8 -88°; hydrogen bond O5-H···O9 1.82 Å | 0.27
- 4: C2-C3-N4-H11 -69°; C2-C3-O5-H13 -166°; C2-C3-C6-S7 -175°; C3-C6-S7-C8 -164°; hydrogen bond O5-H···O9 1.86 Å | 0.28
- 5: C2-C3-N4-H11 80°; C2-C3-O5-H13 152°; C2-C3-C6-S7 -55°; C3-C6-S7-C8 -172°; hydrogen bond N4-H···O9 2.06 Å | 0.44

18
C#C[C@](N)(O)C[S@@](C)=O conformer 1, 0.00 kcal/mol
C -0.73 0.73 -3.30
C -0.29 0.23 -2.30
C 0.25 -0.35 -1.06
N 1.70 -0.31 -1.12
O -0.30 -1.64 -0.94
C -0.23 0.53 0.12
S 0.63 0.05 1.64
C -0.64 0.59 2.77
O 0.62 -1.45 1.66
H -1.11 1.15 -4.19
H 2.00 -0.69 -2.01
H 2.08 -0.92 -0.40
H -0.06 -1.95 -0.05
H -1.30 0.39 0.25
H 0.01 1.57 -0.06
H -0.80 1.66 2.65
H -0.29 0.37 3.78
H -1.55 0.03 2.56

18
C#C[C@](N)(O)C[S@@](C)=O conformer 2, 0.09 kcal/mol
C 0.12 -0.80 -3.22
C 0.09 -0.24 -2.15
C 0.03 0.44 -0.85
N -0.54 1.75 -1.03
O 1.35 0.43 -0.33
C -0.91 -0.38 0.06
S -0.78 0.11 1.82
C 0.41 -1.14 2.32
O -0.05 1.42 1.85
H 0.15 -1.30 -4.16
H -0.51 2.24 -0.14
H 0.02 2.27 -1.70
H 1.30 0.98 0.47
H -1.94 -0.22 -0.25
H -0.66 -1.44 0.00
H -0.07 -2.11 2.29
H 0.69 -0.89 3.34
H 1.28 -1.10 1.66

18
C#C[C@](N)(O)C[S@@](C)=O conformer 3, 0.27 kcal/mol
C 2.21 -1.13 0.00
C 1.23 -0.61 -0.48
C 0.07 0.03 -1.14
N -0.27 -0.76 -2.29
O 0.40 1.34 -1.54
C -1.18 0.06 -0.24
S -1.09 1.11 1.24
C -0.37 -0.06 2.38
O -0.05 2.16 0.99
H 3.07 -1.58 0.43
H 0.57 -0.93 -2.83
H -0.89 -0.22 -2.87
H 0.47 1.88 -0.73
H -1.45 -0.95 0.07
H -1.99 0.47 -0.85
H -1.09 -0.86 2.55
H -0.21 0.49 3.31
H 0.57 -0.44 1.99

18
C#C[C@](N)(O)C[S@@](C)=O conformer 4, 0.28 kcal/mol
C 1.35 1.67 -2.66
C 0.59 1.30 -1.80
C -0.34 0.77 -0.78
N -1.52 0.13 -1.36
O -0.76 1.85 0.00
C 0.41 -0.27 0.06
S -0.74 -1.05 1.23
C 0.53 -1.75 2.28
O -1.35 0.07 2.00
H 2.02 2.01 -3.41
H -2.09 0.84 -1.79
H -1.25 -0.53 -2.09
H -1.18 1.47 0.80
H 0.82 -1.06 -0.57
H 1.20 0.22 0.61
H 1.16 -0.94 2.66
H 1.12 -2.47 1.72
H 0.02 -2.24 3.10

## C/C(=C/C(F)F)c1ccccc1SCNO

- 1: C2-C3-C4-F5 133°; C1-C2-C7-C8 -110°; C11-C12-S13-C14 -136°; C12-S13-C14-N15 48°; S13-C14-N15-O16 169° | 0.00
- 2: C2-C3-C4-F5 120°; C1-C2-C7-C8 -96°; C11-C12-S13-C14 -61°; C12-S13-C14-N15 -69°; S13-C14-N15-O16 73° | 0.93
- 3: C2-C3-C4-F5 116°; C1-C2-C7-C8 90°; C11-C12-S13-C14 -20°; C12-S13-C14-N15 80°; S13-C14-N15-O16 162° | 1.80
- 4: C2-C3-C4-F5 -142°; C1-C2-C7-C8 100°; C11-C12-S13-C14 95°; C12-S13-C14-N15 -52°; S13-C14-N15-O16 -54° | 3.18
- 5: C2-C3-C4-F5 126°; C1-C2-C7-C8 -92°; C11-C12-S13-C14 59°; C12-S13-C14-N15 78°; S13-C14-N15-O16 171° | 3.23

## C/C(=C\C(F)F)c1ccccc1SCNO

- 1: C2-C3-C4-F5 130°; C1-C2-C7-C8 124°; C11-C12-S13-C14 94°; C12-S13-C14-N15 74°; S13-C14-N15-O16 57° | 0.00
- 2: C2-C3-C4-F5 121°; C1-C2-C7-C8 -105°; C11-C12-S13-C14 -95°; C12-S13-C14-N15 60°; S13-C14-N15-O16 56° | 0.14
- 3: C2-C3-C4-F5 -120°; C1-C2-C7-C8 -104°; C11-C12-S13-C14 -107°; C12-S13-C14-N15 83°; S13-C14-N15-O16 -64° | 1.22
- 4: C2-C3-C4-F5 -62°; C1-C2-C7-C8 -106°; C11-C12-S13-C14 -98°; C12-S13-C14-N15 59°; S13-C14-N15-O16 57° | 1.98
- 5: C2-C3-C4-F5 -117°; C1-C2-C7-C8 97°; C11-C12-S13-C14 -59°; C12-S13-C14-N15 -78°; S13-C14-N15-O16 -172° | 2.49

## C[C@H]1CCCC[C@H]1S

- 1: C6-C7-S8-H22 55°; C1 on C2 axial; S8 on C7 equatorial | 0.00
- 2: C6-C7-S8-H22 -178°; C1 on C2 axial; S8 on C7 equatorial | 0.42
- 3: C6-C7-S8-H22 58° | 5.73
- 4: C6-C7-S8-H22 -55° | 7.13